## Calculated bond dissociation enthalpy by substituent (isolated molecules, 298.15 K, machine-learned potential, ±0.02 eV)

substituent	molecule	product	bond dissociation enthalpy (eV)
4-pyridyl	CP(C)COCOCc1ccncc1	CP(C)COC[O] + [CH2]c1ccncc1	3.182
carboxy	CP(C)COCOCC(=O)O	CP(C)COC[O] + [CH2]C(=O)O	3.436
H	COCOCP(C)C	[CH3] + CP(C)COC[O]	3.620
trifluoromethyl	CP(C)COCOCC(F)(F)F	CP(C)COC[O] + [CH2]C(F)(F)F	3.692
hydroxymethyl	CP(C)COCOCCO	CP(C)COC[O] + [CH2]CO	3.785

substituent	molecule	product	bond dissociation enthalpy (eV)
mercapto	O=C(NC(S)Cc1ccccc1)c1ccccc1	O=C(NC(S)Cc1ccccc1)c1[c]cccc1 + [H]	4.803
H	O=C(NCCc1ccccc1)c1ccccc1	O=C(NCCc1ccccc1)c1[c]cccc1 + [H]	4.808
chloro	O=C(NC(Cl)Cc1ccccc1)c1ccccc1	O=C(NC(Cl)Cc1ccccc1)c1[c]cccc1 + [H]	4.815
bromo	O=C(NC(Br)Cc1ccccc1)c1ccccc1	O=C(NC(Br)Cc1ccccc1)c1[c]cccc1 + [H]	4.816
hydroxy	O=C(NC(O)Cc1ccccc1)c1ccccc1	O=C(NC(O)Cc1ccccc1)c1[c]cccc1 + [H]	4.869